Vibrations (computed, isolated molecules, harmonic)

**CN[C@@H](N)c1cc(/C(N)=N/c2ncno2)cc(C)n1, C11H15N7O**

Frequencies (harmonic, cm-1): 21, 29, 55, 60, 72, 84, 98, 138, 157, 182, 203, 210, 221, 243, 268, 338, 344, 352, 365, 398, 420, 432, 484, 517, 557, 562, 632, 645, 649, 698, 723, 754, 769, 803, 810, 827, 894, 904, 909, 917, 918, 941, 973, 980, 1006, 1011, 1026, 1036, 1064, 1112, 1127, 1142, 1158, 1167, 1193, 1206, 1209, 1256, 1269, 1279, 1309, 1344, 1364, 1402, 1416, 1440, 1456, 1459, 1478, 1489, 1497, 1503, 1511, 1526, 1528, 1582, 1585, 1614, 1654, 1659, 1685, 2982, 3041, 3048, 3075, 3120, 3127, 3148, 3184, 3217, 3268, 3457, 3490, 3498, 3579, 3703
Zero-point energy: 719.3 kJ/mol
Entropy at 298.15 K (vibrations below 60 cm^-1 counted as 60): 576.6 J/(mol K)
Rotational constants (GHz): 0.841, 0.162, 0.148

**NC(=O)c1ccc(-c2ccccc2)o1, C11H9NO2**

Frequencies (harmonic, cm-1): 4, 58, 90, 92, 108, 169, 205, 288, 297, 404, 420, 425, 494, 546, 550, 621, 626, 666, 677, 697, 700, 765, 774, 818, 853, 894, 929, 937, 969, 988, 1005, 1016, 1035, 1047, 1084, 1092, 1102, 1174, 1184, 1202, 1249, 1308, 1317, 1357, 1388, 1393, 1484, 1520, 1581, 1612, 1631, 1648, 1659, 1756, 3184, 3190, 3199, 3208, 3214, 3264, 3281, 3616, 3758
Zero-point energy: 465.5 kJ/mol
Entropy at 298.15 K (vibrations below 60 cm^-1 counted as 60): 456.6 J/(mol K)
Rotational constants (GHz): 2.027, 0.355, 0.302

**CC[C@@H](C)C(=O)N=[N+]=[N-], C5H9N3O**

Frequencies (harmonic, cm-1): 34, 86, 117, 138, 199, 225, 231, 247, 303, 431, 437, 511, 588, 667, 743, 808, 860, 903, 980, 1022, 1042, 1086, 1126, 1140, 1208, 1216, 1301, 1315, 1378, 1408, 1410, 1420, 1488, 1504, 1508, 1512, 1517, 1768, 2209, 3039, 3041, 3045, 3057, 3089, 3115, 3123, 3124, 3128
Zero-point energy: 381.9 kJ/mol
Entropy at 298.15 K (vibrations below 60 cm^-1 counted as 60): 408.2 J/(mol K)
Rotational constants (GHz): 2.958, 0.999, 0.855

**C=Cc1c(CN)cccc1SC, C10H13NS**

Frequencies (harmonic, cm-1): 61, 78, 115, 131, 149, 169, 197, 237, 249, 284, 291, 317, 402, 410, 470, 492, 559, 606, 651, 672, 727, 778, 798, 819, 859, 872, 934, 975, 980, 992, 997, 1012, 1039, 1057, 1065, 1105, 1162, 1175, 1204, 1220, 1270, 1300, 1315, 1340, 1354, 1428, 1440, 1473, 1479, 1490, 1494, 1525, 1608, 1628, 1652, 1674, 3000, 3049, 3094, 3139, 3145, 3148, 3156, 3166, 3191, 3206, 3240, 3492, 3581
Zero-point energy: 546.6 kJ/mol
Entropy at 298.15 K (vibrations below 60 cm^-1 counted as 60): 459.2 J/(mol K)
Rotational constants (GHz): 1.186, 0.669, 0.472

**c1cc(Oc2cc3ocnc3c3c2CNCC3)c2cnncc2c1, C18H14N4O2**

Frequencies (harmonic, cm-1): 17, 28, 45, 93, 116, 126, 148, 167, 169, 212, 222, 243, 318, 341, 344, 358, 406, 408, 416, 452, 460, 488, 505, 536, 543, 560, 582, 616, 628, 637, 659, 670, 728, 770, 772, 776, 779, 818, 821, 822, 857, 869, 878, 896, 908, 921, 928, 932, 954, 968, 991, 998, 1012, 1022, 1051, 1081, 1094, 1105, 1116, 1127, 1166, 1189, 1194, 1223, 1226, 1238, 1248, 1271, 1296, 1301, 1316, 1318, 1337, 1341, 1347, 1369, 1378, 1412, 1427, 1459, 1468, 1474, 1480, 1484, 1497, 1509, 1510, 1517, 1565, 1601, 1633, 1660, 1664, 1668, 2942, 2948, 3047, 3082, 3094, 3100, 3166, 3189, 3196, 3202, 3211, 3227, 3278, 3547
Zero-point energy: 774.7 kJ/mol
Entropy at 298.15 K (vibrations below 60 cm^-1 counted as 60): 559.5 J/(mol K)
Rotational constants (GHz): 0.484, 0.140, 0.126

**COC(=O)[C@@H]1C[C@@H](C(C)=O)CCC1=O, C10H14O4**

Frequencies (harmonic, cm-1): 44, 50, 64, 93, 104, 138, 142, 158, 179, 229, 268, 277, 326, 343, 366, 443, 464, 499, 517, 562, 642, 688, 693, 749, 788, 803, 869, 897, 947, 960, 983, 988, 1008, 1057, 1065, 1094, 1131, 1150, 1158, 1185, 1202, 1208, 1220, 1229, 1272, 1303, 1331, 1347, 1356, 1375, 1385, 1404, 1410, 1473, 1479, 1480, 1487, 1489, 1497, 1508, 1510, 1765, 1774, 1801, 3023, 3029, 3043, 3051, 3064, 3067, 3078, 3099, 3116, 3118, 3123, 3150, 3163, 3182
Zero-point energy: 608.5 kJ/mol
Entropy at 298.15 K (vibrations below 60 cm^-1 counted as 60): 500.3 J/(mol K)
Rotational constants (GHz): 1.313, 0.431, 0.382